Proton affinities (computed, gas phase, 298.15 K, from a machine-learned potential, ±2 kJ/mol):

CC(=O)NCC#CCN

ion formed	atom	proton affinity (kJ/mol)
CC(=O)NCC#CC[NH3+]	N	957

CC(=O)NCC#CCS

ion formed	atom	proton affinity (kJ/mol)
CC(=[OH+])NCC#CCS	O	892

CC(=O)OCC#CCS

ion formed	atom	proton affinity (kJ/mol)
CC(=O)OCC#CC[SH2+]	S	815
CC(=O)[OH+]CC#CCS	O	759